## Calculated geometry and vibrations (gas phase, Å, at the energy minimum)

### C#C[C@H]1C[C@@H]2CCCCS[C@@H]2O1, C10H14OS

26
C#C[C@H]1C[C@@H]2CCCCS[C@@H]2O1 C10H14OS
H 2.749 -0.458 -1.057
H -0.405 -1.294 -2.963
H 0.488 0.072 -2.344
H -1.404 -0.775 1.749
H -1.893 4.723 1.739
H -1.896 -0.656 -1.340
C 0.777 0.426 0.634
H 1.438 1.018 -0.002
C 1.283 -1.865 -1.803
H -0.822 0.949 3.296
H 1.835 -2.020 -2.734
C -1.180 2.593 2.047
C 0.113 -0.922 -2.078
H -0.848 1.271 -0.431
C -1.470 0.231 1.331
C -0.734 1.207 2.242
C -0.897 -0.813 -0.929
O 0.648 1.073 1.888
C -0.638 0.314 0.058
H -0.928 -1.762 -0.389
C -1.566 3.723 1.879
C 2.279 -1.397 -0.753
H -2.514 0.496 1.188
H 0.886 -2.838 -1.504
S 1.624 -1.162 0.917
H 3.075 -2.132 -0.641

Harmonic vibrations (cm^-1): 41, 84, 137, 159, 205, 232, 251, 257, 298, 340, 376, 462, 480, 502, 554, 610, 646, 668, 686, 731, 764, 796, 830, 854, 886, 920, 942, 954, 1008, 1018, 1029, 1071, 1083, 1106, 1123, 1138, 1178, 1201, 1216, 1260, 1272, 1290, 1298, 1313, 1324, 1335, 1361, 1373, 1379, 1386, 1397, 1410, 1462, 1482, 1488, 1496, 1498, 2170, 3017, 3019, 3020, 3029, 3034, 3049, 3059, 3067, 3074, 3080, 3088, 3098, 3133, 3462
Zero-point energy: 580.5 kJ/mol
Entropy at 298.15 K (vibrations below 60 cm^-1 counted as 60): 435.1 J/(mol K)
Rotational constants (GHz): 1.678, 0.550, 0.472

### CC(C)[C@H]1C(=O)OC[C@H]1CCO, C9H16O3

28
CC(C)[C@H]1C(=O)OC[C@H]1CCO C9H16O3
O -0.194 3.267 -0.393
C 0.746 0.576 0.233
H -2.460 -2.950 0.478
H 0.403 1.267 0.999
H 2.824 1.118 -0.282
C -1.432 -2.677 0.714
C 2.258 0.388 0.290
H -3.131 -0.572 0.703
H -0.058 4.205 -0.527
H -0.761 0.932 -1.280
H 0.495 -1.059 1.584
H -1.291 -1.235 -0.858
H -1.967 0.744 0.545
H 1.658 2.767 -1.184
O 1.316 -2.752 -0.701
C -1.140 -1.261 0.224
H 0.816 0.510 -1.927
H 2.627 0.370 1.317
H -1.946 -0.288 1.973
H -0.764 -3.402 0.259
H -1.316 -2.729 1.798
O 2.496 -0.898 -0.310
C -2.099 -0.280 0.892
C 0.310 1.080 -1.143
C 0.596 2.553 -1.337
C 1.371 -1.655 -0.227
H 0.337 2.847 -2.357
C 0.304 -0.866 0.519

Harmonic vibrations (cm^-1): 38, 75, 90, 133, 163, 185, 204, 228, 238, 264, 280, 316, 320, 394, 412, 463, 509, 558, 618, 716, 746, 795, 846, 888, 910, 938, 954, 973, 988, 1011, 1032, 1051, 1102, 1107, 1128, 1145, 1170, 1194, 1208, 1217, 1238, 1256, 1274, 1289, 1316, 1329, 1352, 1363, 1394, 1406, 1408, 1416, 1426, 1455, 1482, 1497, 1503, 1513, 1525, 1527, 1534, 1841, 2987, 3010, 3027, 3029, 3040, 3043, 3054, 3056, 3098, 3103, 3104, 3111, 3120, 3128, 3153, 3862
Zero-point energy: 645.3 kJ/mol
Entropy at 298.15 K (vibrations below 60 cm^-1 counted as 60): 463.1 J/(mol K)
Rotational constants (GHz): 1.206, 0.727, 0.511

### CO/C(CNC(C)=O)=N/CCCO, C8H16N2O3

29
CO/C(CNC(C)=O)=N/CCCO C8H16N2O3
H 1.523 -1.330 -1.225
H 0.489 1.067 -0.888
C 1.428 0.807 -1.382
H -3.154 2.182 0.233
H 3.060 -0.530 -0.957
H -3.621 0.974 1.447
H 2.420 -0.965 3.167
C 1.993 -0.465 -0.754
H 2.112 1.643 -1.225
C 0.707 -0.835 1.163
H -1.911 -0.387 1.741
H 2.043 0.304 -3.393
C 1.537 -0.347 3.308
C -0.531 -1.324 0.449
N 1.820 -0.468 0.694
C -2.305 0.279 -0.143
O 0.168 -0.368 -3.099
C 1.145 0.629 -2.865
H 1.786 0.679 3.049
H -0.404 -1.303 -0.628
O -2.011 0.288 -1.331
H -4.319 0.934 -0.186
H -0.635 -0.112 -2.626
C -3.420 1.139 0.391
N -1.671 -0.490 0.772
H 0.836 1.585 -3.297
O 0.463 -0.820 2.497
H -0.729 -2.351 0.760
H 1.179 -0.412 4.330

Harmonic vibrations (cm^-1): 30, 50, 55, 81, 92, 118, 144, 153, 172, 202, 220, 260, 286, 315, 330, 405, 448, 464, 508, 529, 603, 630, 640, 659, 707, 777, 818, 890, 908, 958, 999, 1016, 1062, 1090, 1095, 1096, 1114, 1122, 1135, 1186, 1211, 1230, 1256, 1266, 1289, 1318, 1334, 1342, 1384, 1398, 1399, 1411, 1454, 1478, 1480, 1488, 1489, 1496, 1499, 1510, 1518, 1544, 1571, 1728, 1741, 3014, 3040, 3050, 3057, 3060, 3063, 3074, 3084, 3103, 3137, 3144, 3152, 3167, 3170, 3654, 3715
Zero-point energy: 657.2 kJ/mol
Entropy at 298.15 K (vibrations below 60 cm^-1 counted as 60): 512.5 J/(mol K)
Rotational constants (GHz): 0.793, 0.667, 0.406

### CO/C(CNC(C)=O)=N\CCCO, C8H16N2O3

29
CO/C(CNC(C)=O)=N\CCCO C8H16N2O3
H 1.043 -0.447 1.032
O -1.632 -0.867 -1.656
H 2.962 -0.433 2.239
C -1.959 2.302 1.007
O 2.992 -2.572 -0.259
C 3.432 -1.242 1.686
H -2.071 1.600 -1.028
H -0.800 3.633 -0.220
N -0.799 0.347 0.078
C 0.514 -1.532 -0.681
H -2.885 0.561 0.126
H 4.395 -0.910 1.305
H 3.610 -2.082 2.355
H -0.543 -1.809 -3.165
C -1.452 -1.939 -2.581
H -1.432 -2.901 -2.073
C -0.794 3.258 0.811
H 0.180 -2.567 -0.569
O 0.459 2.667 1.114
H -1.908 1.879 2.012
C -0.679 -0.620 -0.733
H 1.065 -1.492 -1.623
C 2.600 -1.723 0.525
H 0.423 1.776 0.747
H -2.891 2.866 0.933
N 1.376 -1.154 0.401
H -0.898 4.117 1.473
H -2.312 -1.898 -3.240
C -1.998 1.181 -0.020

Harmonic vibrations (cm^-1): 21, 27, 42, 48, 68, 78, 102, 127, 173, 180, 207, 229, 255, 281, 319, 368, 426, 473, 489, 528, 544, 590, 593, 644, 668, 811, 858, 893, 946, 975, 1004, 1011, 1020, 1063, 1102, 1109, 1126, 1140, 1171, 1177, 1207, 1226, 1253, 1253, 1272, 1285, 1303, 1380, 1395, 1401, 1403, 1424, 1470, 1480, 1482, 1486, 1491, 1492, 1502, 1515, 1518, 1524, 1544, 1729, 1746, 2984, 3016, 3033, 3037, 3053, 3060, 3062, 3066, 3089, 3091, 3132, 3145, 3151, 3171, 3634, 3726
Zero-point energy: 652.6 kJ/mol
Entropy at 298.15 K (vibrations below 60 cm^-1 counted as 60): 533.2 J/(mol K)
Rotational constants (GHz): 0.833, 0.497, 0.325

### COC(=O)C(=O)CC(=O)CO, C6H8O5

19
COC(=O)C(=O)CC(=O)CO C6H8O5
C 1.414 0.729 -0.126
O -0.926 0.937 0.333
C 0.294 -1.348 -0.895
C 1.049 -0.111 -1.327
O 2.530 1.078 0.149
H -1.568 -1.074 -1.828
C 0.200 1.144 0.716
H -0.911 -3.222 -0.470
H 0.444 0.477 -2.019
C -0.802 -1.857 -1.791
H -0.403 -1.973 -2.804
O -1.325 -3.065 -1.329
O 0.539 1.739 1.843
H 1.969 -0.412 -1.825
O 0.563 -1.921 0.138
H -1.175 1.279 2.919
H -0.135 2.594 3.539
C -0.573 2.144 2.657
H -1.185 2.861 2.118

Harmonic vibrations (cm^-1): 32, 38, 72, 105, 136, 148, 161, 202, 258, 330, 357, 361, 389, 452, 476, 533, 625, 685, 788, 831, 850, 946, 971, 1028, 1089, 1139, 1164, 1185, 1207, 1231, 1270, 1306, 1345, 1375, 1444, 1461, 1482, 1491, 1499, 1505, 1769, 1776, 1803, 3008, 3044, 3065, 3071, 3127, 3156, 3194, 3732
Zero-point energy: 375.1 kJ/mol
Entropy at 298.15 K (vibrations below 60 cm^-1 counted as 60): 454.3 J/(mol K)
Rotational constants (GHz): 1.885, 0.672, 0.564

### CC(=O)NN[C@H](NC(C)=O)C(=O)O, C6H11N3O4

24
CC(=O)NN[C@H](NC(C)=O)C(=O)O C6H11N3O4
H -2.040 1.796 0.937
H -3.304 0.545 2.328
H -0.657 0.838 -1.563
N -0.121 1.605 0.293
N 0.525 -0.554 -0.550
O 0.979 2.302 -2.549
H -2.284 0.547 3.780
H 1.773 2.732 -2.891
C 0.902 -1.393 -1.546
H 0.705 -3.501 -1.658
C 1.371 1.519 -1.539
C -1.177 0.270 1.996
H 2.353 -2.930 -1.438
C 0.190 0.809 -0.881
C 1.322 -2.777 -1.130
O -0.143 -0.332 2.242
H 0.660 1.562 0.943
H 0.620 -0.791 0.427
C -2.434 0.095 2.802
O 2.502 1.432 -1.146
H -2.606 -0.968 2.945
N -1.266 1.156 0.965
O 0.892 -1.024 -2.710
H 1.237 -2.938 -0.058

Harmonic vibrations (cm^-1): 30, 44, 55, 65, 73, 97, 102, 110, 169, 190, 265, 282, 328, 360, 404, 464, 498, 526, 568, 582, 630, 638, 643, 676, 722, 760, 826, 934, 979, 992, 1010, 1017, 1062, 1063, 1153, 1161, 1176, 1204, 1281, 1307, 1316, 1365, 1409, 1409, 1438, 1478, 1482, 1491, 1494, 1515, 1549, 1557, 1735, 1741, 1829, 3060, 3061, 3111, 3143, 3146, 3150, 3160, 3482, 3559, 3634, 3772
Zero-point energy: 499.6 kJ/mol
Entropy at 298.15 K (vibrations below 60 cm^-1 counted as 60): 512.8 J/(mol K)
Rotational constants (GHz): 1.073, 0.553, 0.419